# Electron affinities of radicals (calculated, isolated molecules, 298.15 K, ±2 kJ/mol)

radical	anion	electron affinity (kJ/mol)
[NH]c1ccc(S)cc1	[NH-]c1ccc(S)cc1	181
Nc1ccc([S])cc1	Nc1ccc([S-])cc1	196
O=C(O)[CH]c1ccc(CC(=O)O)cc1	O=C(O)[CH-]c1ccc(CC(=O)O)cc1	205
O=C(O)[CH]c1ccc(S)cc1	O=C(O)[CH-]c1ccc(S)cc1	215
O=C(O)[CH]c1ccc(Cl)cc1	O=C(O)[CH-]c1ccc(Cl)cc1	219
[O]Cc1ccc(ON=O)cc1	O=NOc1ccc(C[O-])cc1	230
[O]OC(=O)c1ccc(Cc2ccccc2)cc1	O=C(O[O-])c1ccc(Cc2ccccc2)cc1	230
[O]c1ccc(ON=O)cc1	O=NOc1ccc([O-])cc1	243
O=C(O)Cc1ccc([S])cc1	O=C(O)Cc1ccc([S-])cc1	259
[O]C(=O)Cc1ccc(S)cc1	O=C([O-])Cc1ccc(S)cc1	353
[O]C(=O)Cc1ccc(Cl)cc1	O=C([O-])Cc1ccc(Cl)cc1	359
[O]C(=O)Cc1ccc(CC(=O)O)cc1	O=C([O-])Cc1ccc(CC(=O)O)cc1	360
[O]C(=O)c1ccc(C(=O)O)cc1	O=C([O-])c1ccc(C(=O)O)cc1	375
[O]C(=O)c1ccc(OS(=O)(=O)O)cc1	O=C([O-])c1ccc(OS(=O)(=O)O)cc1	393
[O]P(=O)(O)c1ccc(F)cc1	O=P([O-])(O)c1ccc(F)cc1	433
[O]S(=O)(=O)Oc1ccc(C(=O)O)cc1	O=C(O)c1ccc(OS(=O)(=O)[O-])cc1	517